## Calculated conformers (isolated molecules, atoms numbered as in the SMILES, hydrogens last, ±0.4 kJ/mol)

### N#CC[C@H](Cl)CC[C@@H]1CO1

conformer: shape, energy above the lowest (kJ/mol)
1: C2-C3-C4-Cl5 73°; C3-C4-C6-C7 -57°; C4-C6-C7-C8 -58°; C6-C7-C8-C9 149°, 0.0
2: C2-C3-C4-Cl5 -174°; C3-C4-C6-C7 -175°; C4-C6-C7-C8 178°; C6-C7-C8-C9 142°, 4.9
3: C2-C3-C4-Cl5 -174°; C3-C4-C6-C7 -176°; C4-C6-C7-C8 62°; C6-C7-C8-C9 -98°, 5.5
4: C2-C3-C4-Cl5 67°; C3-C4-C6-C7 -179°; C4-C6-C7-C8 52°; C6-C7-C8-C9 129°, 5.8
5: C2-C3-C4-Cl5 -179°; C3-C4-C6-C7 56°; C4-C6-C7-C8 175°; C6-C7-C8-C9 141°, 8.2

### c1ccc(CCSCC2CCC2)cc1

1: C3-C4-C5-C6 -99°; C4-C5-C6-S7 62°; C5-C6-S7-C8 -91°; C6-S7-C8-C9 176°; S7-C8-C9-C10 -70°, 0.0
2: C3-C4-C5-C6 -75°; C4-C5-C6-S7 -65°; C5-C6-S7-C8 90°; C6-S7-C8-C9 70°; S7-C8-C9-C10 167°, 1.3
3: C3-C4-C5-C6 73°; C4-C5-C6-S7 64°; C5-C6-S7-C8 -87°; C6-S7-C8-C9 -166°; S7-C8-C9-C10 177°, 2.9
4: C3-C4-C5-C6 89°; C4-C5-C6-S7 -180°; C5-C6-S7-C8 73°; C6-S7-C8-C9 177°; S7-C8-C9-C10 174°, 4.9
5: C3-C4-C5-C6 -84°; C4-C5-C6-S7 -178°; C5-C6-S7-C8 100°; C6-S7-C8-C9 -64°; S7-C8-C9-C10 -65°, 5.4

### C=CCCC(=O)O[C@H](C)Cc1ccccc1

1: C1-C2-C3-C4 -3°; C2-C3-C4-C5 -69°; C3-C4-C5-O6 -46°; C4-C5-O7-C8 -179°; C5-O7-C8-C9 -159°, 0.0
2: C1-C2-C3-C4 -111°; C2-C3-C4-C5 68°; C3-C4-C5-O6 49°; C4-C5-O7-C8 -179°; C5-O7-C8-C9 -155°, 0.9
3: C1-C2-C3-C4 -119°; C2-C3-C4-C5 179°; C3-C4-C5-O6 -1°; C4-C5-O7-C8 -179°; C5-O7-C8-C9 -87°, 2.3
4: C1-C2-C3-C4 -114°; C2-C3-C4-C5 -66°; C3-C4-C5-O6 -16°; C4-C5-O7-C8 177°; C5-O7-C8-C9 -83°, 2.5
5: C1-C2-C3-C4 -110°; C2-C3-C4-C5 66°; C3-C4-C5-O6 52°; C4-C5-O7-C8 178°; C5-O7-C8-C9 -81°, 2.8